Proton affinities (calculated, gas phase, 298.15 K, machine-learned potential, ±0.5 kcal/mol)

CC(=O)CCC(O)CO:

ion formed: atom, proton affinity (kcal/mol)
CC(=[OH+])CCC(O)CO: O, 217.0

O=C(O)C=CCCO:

OCCC=CC(O)=[OH+]: O, 200.3

CC(CCO)C(F)(F)F:

CC(CC[OH2+])C(F)(F)F: O, 189.3

O=[N+]([O-])N1C=CCC1:

O=[N+]([O-])[NH+]1C=CCC1: N, 195.6

C=CC=CC=CC(N)=O:

C=CC=CC=CC(N)=[OH+]: O, 216.7

C#CC(C=C)S(C)=O:

C#CC(C=C)S(C)=[OH+]: O, 211.8